**Computed electron affinities of radicals (gas phase, 298.15 K, from a machine-learned potential, ±2 kJ/mol)**

radical: anion; electron affinity (kJ/mol)
CC(CO)C1CCSC1[N]C(=O)N(c1cnno1)C(C)C: CC(CO)C1CCSC1[N-]C(=O)N(c1cnno1)C(C)C; 359
NC1([S])CCCC1: NC1([S-])CCCC1; 215
O=C1[CH]CC(S)CC1F: O=C1[CH-]CC(S)CC1F; 213
O=C1CCC([S])CC1F: O=C1CCC([S-])CC1F; 249
O=C1CCC(S)C[C]1F: O=C1CCC(S)C[C-]1F; 180
[O]CCC=NCc1cccs1: [O-]CCC=NCc1cccs1; 218
[O]Cc1ccc(CCl)cc1: [O-]Cc1ccc(CCl)cc1; 224
CSC1=Cc2cccc(C(F)(F)F)c2[N]1: CSc1cc2cccc(C(F)(F)F)c2[n-]1; 293
[CH2]C(=O)C1CN=NN1: [CH2-]C(=O)C1CN=NN1; 238
CC(=O)[C]1CN=NN1: CC(=O)[C-]1CN=NN1; 156
CC(=O)C1CN=N[N]1: CC(=O)C1CN=N[N-]1; 242
[NH]CCOC(=O)CC1CC1: [NH-]CCOC(=O)CC1CC1; 99
NCCOC(=O)[CH]C1CC1: NCCOC(=O)[CH-]C1CC1; 156